# Computed reaction energies (isolated molecules, 298.15 K, ±1.9 kJ/mol)

reaction: heat of reaction (kJ/mol)
CC1CN(O)CCO1 + chlorine (ClCl) = CC1CN(O)CC(Cl)O1 + hydrogen chloride (Cl): -126.9
CC1CN(O)CCO1 + chlorine (ClCl) = CC1OCCN(O)C1Cl + hydrogen chloride (Cl): -128.6
BCCCO + chlorine (ClCl) = BC(Cl)CCO + hydrogen chloride (Cl): -130.5
BCCCO = BCC=C + water (O): 29.1
BCCCO = BCCC=O + hydrogen ([H][H]): 68.3
BCCCO + methane (C) = BC + 1-propanol (CCCO): 3.8